Calculated electron affinities of radicals (isolated molecules, 298.15 K, machine-learned potential, ±2 kJ/mol)

radical,anion,electron affinity (kJ/mol)
CC(C)C1=C[N]C(C#N)=N1,CC(C)c1c[n-]c(C#N)n1,325.8
CC(C)C1=C[N]C(C(C)(C)C)=N1,CC(C)c1c[n-]c(C(C)(C)C)n1,238.5
CC(C)C1=C[N]C(C(N)=O)=N1,CC(C)c1c[n-]c(C(N)=O)n1,294.7
CC(C)c1c[nH]c(C([NH])=O)n1,CC(C)c1c[nH]c(C([NH-])=O)n1,304.2
CC(C)C1=C[N]C(C2CC2)=N1,CC(C)c1c[n-]c(C2CC2)n1,224.7